Reaction enthalpies from bond strengths, computed (gas phase, 298.15 K, bond dissociation enthalpies in kcal/mol, ±0.4 kcal/mol)

CC=CCC=[N+]=[N-] + [H][H] -> CC=CC + C=[N+]=[N-]: ΔH -10.1 kcal/mol
  broken: C-C in CC=CCC=[N+]=[N-] 71.2, H-H in [H][H] 104.1
  formed: C-H in CC=CC 87.1, C-H in C=[N+]=[N-] 98.3